# Calculated geometry (isolated molecules, Å, at the energy minimum)

## CC(C)(C)C[SiH2]N, C5H15NSi

22
CC(C)(C)C[SiH2]N C5H15NSi
C -0.8186 1.7386 0.1210
C -0.6674 0.2541 0.4465
C 0.4957 0.0678 1.4200
C -1.9527 -0.2401 1.1085
C -0.4299 -0.5534 -0.8438
Si 1.2218 -0.4129 -1.7126
N 2.3996 -1.3972 -0.9357
H -0.9852 2.3137 1.0332
H 0.0713 2.1328 -0.3694
H -1.6704 1.9029 -0.5410
H 0.6702 -0.9904 1.6227
H 1.4157 0.5018 1.0207
H 0.2875 0.5648 2.3685
H -2.1755 0.3380 2.0072
H -2.7978 -0.1453 0.4254
H -1.8632 -1.2897 1.3921
H -1.2087 -0.2935 -1.5692
H -0.5615 -1.6201 -0.6312
H 1.1077 -0.9471 -3.0854
H 1.6045 1.0173 -1.8267
H 3.1895 -1.7204 -1.4687
H 2.6675 -1.2215 0.0178

Rotational constants (GHz): 3.461, 1.241, 1.165

## Cc1ccnnc1[Si@@](C)(CS[C@@H]1CCCC[C@@H](S)CC1)CC(C)C, C19H34N2S2Si

58
Cc1ccnnc1[Si@@](C)(CS[C@@H]1CCCC[C@@H](S)CC1)CC(C)C C19H34N2S2Si
C -2.0102 -1.4387 1.2252
C -1.8994 0.0378 1.4552
C -1.8633 0.5520 2.7361
C -1.6820 1.9217 2.9015
N -1.5405 2.7686 1.8882
N -1.6052 2.2854 0.6475
C -1.7860 0.9748 0.4056
Si -1.7197 0.7331 -1.4792
C -2.6899 2.1226 -2.2516
C 0.1036 0.9650 -1.8737
S 1.0449 -0.4023 -1.1634
C 2.6661 0.3529 -0.8212
C 3.6127 -0.8245 -0.5384
C 4.9511 -0.4641 0.1223
C 5.0170 -0.6841 1.6344
C 4.1597 0.2021 2.5386
C 2.6418 0.0236 2.3699
S 1.9241 -0.0641 4.0489
C 1.9724 1.1406 1.5767
C 2.6069 1.4615 0.2288
C -2.2603 -0.9604 -2.0736
C -3.7473 -1.3350 -1.9432
C -3.9173 -2.8502 -1.9069
C -4.5688 -0.7531 -3.0891
H -1.1193 -1.8060 0.7150
H -2.1049 -1.9645 2.1735
H -2.8727 -1.6840 0.6089
H -1.9571 -0.0944 3.5995
H -1.6325 2.3688 3.8850
H -2.6655 2.0611 -3.3407
H -2.2620 3.0744 -1.9397
H -3.7324 2.1092 -1.9323
H 0.3035 1.0550 -2.9427
H 0.3887 1.8989 -1.3848
H 2.9922 0.8187 -1.7549
H 3.1038 -1.5754 0.0704
H 3.7998 -1.3066 -1.4983
H 5.2331 0.5629 -0.1223
H 5.7241 -1.0945 -0.3202
H 6.0573 -0.5617 1.9450
H 4.7597 -1.7279 1.8387
H 4.4366 -0.0367 3.5677
H 4.4151 1.2555 2.3979
H 2.4401 -0.9379 1.9016
H 0.6401 -0.0366 3.6707
H 1.9963 2.0471 2.1860
H 0.9205 0.8885 1.4276
H 2.0556 2.3026 -0.1966
H 3.6234 1.8342 0.3762
H -1.6404 -1.6990 -1.5572
H -1.9690 -1.0358 -3.1286
H -4.1437 -0.9262 -1.0064
H -4.9682 -3.1298 -1.8237
H -3.5217 -3.2913 -2.8238
H -3.3788 -3.2923 -1.0681
H -5.6244 -0.9989 -2.9734
H -4.4783 0.3294 -3.1499
H -4.2293 -1.1721 -4.0385

Rotational constants (GHz): 0.283, 0.126, 0.109

## Cc1ccnnc1[Si@@](C)(CS[C@@H]1CCCC[C@H](S)CC1)CC(C)C, C19H34N2S2Si

58
Cc1ccnnc1[Si@@](C)(CS[C@@H]1CCCC[C@H](S)CC1)CC(C)C C19H34N2S2Si
C -3.1766 -2.5923 0.6775
C -1.8950 -2.2260 1.3660
C -1.7956 -2.2701 2.7413
C -0.5826 -1.9229 3.3273
N 0.4821 -1.5374 2.6338
N 0.3953 -1.4903 1.3034
C -0.7376 -1.8253 0.6618
Si -0.5688 -1.6643 -1.2261
C -1.2689 -3.1900 -2.0571
C -1.6037 -0.1961 -1.8293
S -0.7337 1.3791 -2.0210
C -0.2653 1.7725 -0.3049
C -1.4814 2.1619 0.5471
C -1.4480 1.6677 1.9965
C -0.3762 2.2164 2.9394
C 1.0709 1.8699 2.5632
C 1.8511 3.0019 1.8968
S 2.2798 4.3156 3.0975
C 1.1178 3.7204 0.7695
C 0.7941 2.8740 -0.4581
C 1.2294 -1.3943 -1.6297
C 1.5553 -1.3667 -3.1351
C 2.6923 -0.3927 -3.4197
C 1.9168 -2.7596 -3.6403
H -3.1156 -3.5973 0.2602
H -4.0061 -2.5696 1.3815
H -3.4027 -1.9100 -0.1403
H -2.6375 -2.5602 3.3561
H -0.4495 -1.9419 4.4007
H -1.0724 -3.1402 -3.1295
H -0.8152 -4.1062 -1.6761
H -2.3483 -3.2652 -1.9291
H -1.9578 -0.4284 -2.8377
H -2.5016 -0.0512 -1.2223
H 0.1904 0.8709 0.1074
H -2.3757 1.7357 0.0883
H -1.6213 3.2454 0.5072
H -2.4250 1.8850 2.4368
H -1.3596 0.5776 1.9782
H -0.5863 1.8028 3.9272
H -0.4817 3.2984 3.0490
H 1.6201 1.5680 3.4559
H 1.0924 0.9946 1.9130
H 2.7899 2.6054 1.5071
H 2.8825 3.5217 3.9896
H 1.7451 4.5497 0.4354
H 0.2075 4.1750 1.1648
H 1.7105 2.4246 -0.8480
H 0.4384 3.5629 -1.2311
H 1.8370 -2.1498 -1.1232
H 1.5076 -0.4427 -1.1695
H 0.6797 -1.0138 -3.6927
H 2.9457 -0.3788 -4.4808
H 2.4151 0.6174 -3.1194
H 3.5846 -0.6841 -2.8618
H 1.1404 -3.4909 -3.4174
H 2.8372 -3.0995 -3.1613
H 2.0807 -2.7568 -4.7182

Rotational constants (GHz): 0.239, 0.147, 0.115

## Cc1ccnnc1[Si@@](C)(CS[C@H]1CCCC[C@@H](S)CC1)CC(C)C, C19H34N2S2Si

58
Cc1ccnnc1[Si@@](C)(CS[C@H]1CCCC[C@@H](S)CC1)CC(C)C C19H34N2S2Si
C -3.4011 1.8137 -0.5610
C -3.3056 0.3243 -0.6953
C -4.0896 -0.3616 -1.5990
C -3.9141 -1.7373 -1.7155
N -3.0309 -2.4290 -1.0051
N -2.2737 -1.7764 -0.1209
C -2.3887 -0.4490 0.0508
Si -1.2041 0.2068 1.3763
C -0.1558 -1.2174 1.9612
C -0.1521 1.5885 0.6226
S 0.1857 1.4778 -1.1549
C 0.8844 -0.1945 -1.3698
C 0.9885 -0.3979 -2.8879
C 2.1861 0.2852 -3.5659
C 3.3596 -0.6376 -3.8962
C 4.1402 -1.2751 -2.7440
C 3.3428 -2.2804 -1.8969
S 4.2774 -3.8148 -1.5739
C 2.8272 -1.7159 -0.5693
C 2.1939 -0.3254 -0.6024
C -2.2141 0.8989 2.8108
C -1.5617 1.9795 3.6838
C -2.5438 2.4737 4.7404
C -0.2855 1.4781 4.3504
H -3.4006 2.1291 0.4808
H -2.5446 2.2774 -1.0522
H -4.3095 2.1851 -1.0311
H -4.8200 0.1506 -2.2114
H -4.5007 -2.3215 -2.4114
H -0.7799 -1.9210 2.5134
H 0.6420 -0.8766 2.6224
H 0.2844 -1.7656 1.1313
H -0.6961 2.5322 0.7184
H 0.7777 1.7201 1.1811
H 0.1532 -0.9080 -0.9823
H 0.0589 -0.0299 -3.3264
H 1.0049 -1.4676 -3.0989
H 1.8479 0.7182 -4.5087
H 2.5257 1.1294 -2.9614
H 4.0726 -0.0719 -4.5006
H 2.9919 -1.4441 -4.5389
H 4.5590 -0.5029 -2.0921
H 4.9890 -1.7962 -3.1852
H 2.5090 -2.6593 -2.4886
H 5.2538 -3.2433 -0.8572
H 3.6806 -1.6618 0.1129
H 2.1338 -2.4358 -0.1302
H 2.9048 0.4061 -0.9894
H 2.0119 -0.0398 0.4355
H -2.4879 0.0480 3.4466
H -3.1617 1.2835 2.4220
H -1.2994 2.8293 3.0449
H -2.1053 3.2666 5.3469
H -3.4556 2.8581 4.2834
H -2.8226 1.6553 5.4068
H 0.1332 2.2382 5.0098
H -0.4955 0.5904 4.9505
H 0.4804 1.2137 3.6212

Rotational constants (GHz): 0.256, 0.112, 0.099

## N#CC[C@@H]1CC[C@@H](O)C1=O, C7H9NO2

19
N#CC[C@@H]1CC[C@@H](O)C1=O C7H9NO2
N 0.5284 -2.1239 -2.4496
C -0.1924 -1.2528 -2.2084
C -1.0636 -0.1325 -1.8499
C -0.6359 0.5014 -0.5271
C 0.8204 0.9663 -0.4054
C 1.1231 0.8562 1.0969
C 0.4667 -0.4640 1.4683
O 0.2342 -0.6402 2.8365
C -0.8120 -0.4444 0.6542
O -1.8172 -1.0442 0.9462
H -2.0853 -0.5013 -1.7631
H -1.0343 0.5995 -2.6559
H -1.3088 1.3407 -0.3305
H 0.9718 1.9706 -0.7933
H 1.4720 0.2903 -0.9625
H 2.1860 0.8787 1.3205
H 0.6356 1.6601 1.6515
H 1.0743 -1.2844 1.0554
H -0.5632 -1.1760 2.9162

Rotational constants (GHz): 2.111, 0.995, 0.898